Bonds broken and formed, calculated (isolated molecules, 298.15 K, bond dissociation enthalpies in kcal/mol, from a machine-learned potential, ±0.7 kcal/mol)

C=CC(CC(C=C)[N+](=O)[O-])c1ccccc1 + CCl -> Cc1ccccc1 + C=CC(Cl)CC(C=C)[N+](=O)[O-]; broken C-C in C=CC(CC(C=C)[N+](=O)[O-])c1ccccc1 88.9, C-Cl in CCl 83.6; formed C-C in Cc1ccccc1 103.0, C-Cl in C=CC(Cl)CC(C=C)[N+](=O)[O-] 70.8; ΔH 172.5 - 173.8 = -1.3 kcal/mol